A relaxed molecule: computed positions (Å); atoms in the order of the SMILES, hydrogens last

Positions:
C1 -0.07 -2.32 -2.19
O2 0.00 -2.95 -0.93
C3 -0.07 -2.14 0.16
C4 0.03 -2.78 1.40
C5 -0.05 -2.03 2.56
C6 -0.22 -0.65 2.50
C7 -0.30 0.00 1.27
C8 -0.46 1.45 1.27
C9 -0.22 2.33 0.28
S10 0.37 2.02 -1.33
C11 0.73 3.71 -1.83
C12 -0.24 -0.76 0.09
H13 0.03 -3.12 -2.92
H14 -1.03 -1.82 -2.34
H15 0.73 -1.60 -2.32
H16 0.16 -3.85 1.42
H17 0.02 -2.53 3.52
H18 -0.27 -0.07 3.42
H19 -0.80 1.88 2.20
H20 -0.39 3.38 0.48
H21 -0.17 4.32 -1.80
H22 1.09 3.66 -2.86
H23 1.50 4.14 -1.20
H24 -0.36 -0.28 -0.86

Bonds of each atom but hydrogen, with their lengths:
C1: O2 1.41, H13 1.09, H14 1.09, H15 1.08
O2: C1 1.41, C3 1.36
C3: O2 1.36, C4 1.40, C12 1.39
C4: C3 1.40, C5 1.38, H16 1.08
C5: C4 1.38, C6 1.39, H17 1.08
C6: C5 1.39, C7 1.39, H18 1.09
C7: C6 1.39, C8 1.46, C12 1.40
C8: C7 1.46, C9 1.35, H19 1.08
C9: C8 1.35, S10 1.74, H20 1.08
S10: C9 1.74, C11 1.80
C11: S10 1.80, H21 1.09, H22 1.09, H23 1.08
C12: C3 1.39, C7 1.40, H24 1.07

Double bond: C8=C9
Aromatic bonds: C3:C4, C3:C12, C4:C5, C5:C6, C6:C7, C7:C12

SMILES: COc1cccc(/C=C\SC)c1